## Computed conformers (gas phase, atoms numbered as in the SMILES, hydrogens last, machine-learned potential, ±0.1 kcal/mol)

### C#C/C=N\OC(=O)CO

conformer: shape | relative energy (kcal/mol)
- 1: C3-N4-O5-C6 180°; N4-O5-C6-O7 180°; O5-C6-C8-O9 -179°; C6-C8-O9-H14 -1°; hydrogen bond O9-H···O7 2.05 Å | 0.00
- 2: C3-N4-O5-C6 -179°; N4-O5-C6-O7 1°; O5-C6-C8-O9 -179°; C6-C8-O9-H14 -1°; hydrogen bond O9-H···O7 2.10 Å | 0.42
- 3: C3-N4-O5-C6 180°; N4-O5-C6-O7 -1°; O5-C6-C8-O9 -27°; C6-C8-O9-H14 45° | 3.00

### C#C/C=N/OC(=O)Cc1ccc(C#N)cc1

- 1: C3-N4-O5-C6 -175°; N4-O5-C6-O7 -178°; O5-C6-C8-C9 76°; C6-C8-C9-C10 61° | 0.00
- 2: C3-N4-O5-C6 -175°; N4-O5-C6-O7 -179°; O5-C6-C8-C9 75°; C6-C8-C9-C10 -122° | 0.02
- 3: C3-N4-O5-C6 -180°; N4-O5-C6-O7 180°; O5-C6-C8-C9 -180°; C6-C8-C9-C10 89° | 0.73
- 4: C3-N4-O5-C6 -180°; N4-O5-C6-O7 2°; O5-C6-C8-C9 93°; C6-C8-C9-C10 -113° | 0.79

### C#C/C=N\OC(=O)Cc1ccc(C#N)cc1

- 1: C3-N4-O5-C6 175°; N4-O5-C6-O7 2°; O5-C6-C8-C9 76°; C6-C8-C9-C10 -83° | 0.00
- 2: C3-N4-O5-C6 -175°; N4-O5-C6-O7 -1°; O5-C6-C8-C9 -80°; C6-C8-C9-C10 98° | 0.08
- 3: C3-N4-O5-C6 -177°; N4-O5-C6-O7 4°; O5-C6-C8-C9 87°; C6-C8-C9-C10 76° | 0.13
- 4: C3-N4-O5-C6 179°; N4-O5-C6-O7 2°; O5-C6-C8-C9 87°; C6-C8-C9-C10 -109° | 0.13
- 5: C3-N4-O5-C6 170°; N4-O5-C6-O7 -3°; O5-C6-C8-C9 18°; C6-C8-C9-C10 -96° | 0.19

### C#C/C=N/OC(=O)Cc1ccc(N)cc1

- 1: C3-N4-O5-C6 173°; N4-O5-C6-O7 177°; O5-C6-C8-C9 -76°; C6-C8-C9-C10 -64°; C11-C12-N13-H22 -157° | 0.00
- 2: C3-N4-O5-C6 177°; N4-O5-C6-O7 2°; O5-C6-C8-C9 81°; C6-C8-C9-C10 67°; C11-C12-N13-H22 -27° | 0.47
- 3: C3-N4-O5-C6 178°; N4-O5-C6-O7 2°; O5-C6-C8-C9 85°; C6-C8-C9-C10 68°; C11-C12-N13-H22 27° | 0.51
- 4: C3-N4-O5-C6 -180°; N4-O5-C6-O7 -180°; O5-C6-C8-C9 180°; C6-C8-C9-C10 89°; C11-C12-N13-H22 -156° | 0.88

### C#C/C=N\OC(=O)Cc1ccc(N)cc1

- 1: C3-N4-O5-C6 -178°; N4-O5-C6-O7 -3°; O5-C6-C8-C9 -82°; C6-C8-C9-C10 89°; C11-C12-N13-H22 -156° | 0.00
- 2: C3-N4-O5-C6 178°; N4-O5-C6-O7 3°; O5-C6-C8-C9 82°; C6-C8-C9-C10 78°; C11-C12-N13-H22 -156° | 0.05
- 3: C3-N4-O5-C6 177°; N4-O5-C6-O7 -6°; O5-C6-C8-C9 -84°; C6-C8-C9-C10 96°; C11-C12-N13-H22 -156° | 0.06
- 4: C3-N4-O5-C6 166°; N4-O5-C6-O7 -1°; O5-C6-C8-C9 21°; C6-C8-C9-C10 78°; C11-C12-N13-H22 27° | 0.06
- 5: C3-N4-O5-C6 -179°; N4-O5-C6-O7 -3°; O5-C6-C8-C9 -81°; C6-C8-C9-C10 -86°; C11-C12-N13-H22 -156° | 0.10

### C#C/C=N/OC(C)=O

- 1: C3-N4-O5-C6 -180°; N4-O5-C6-C7 0° | 0.00
- 2: C3-N4-O5-C6 -180°; N4-O5-C6-C7 -180° | 0.50